Computed heats of reaction (isolated molecules, 298.15 K, ±0.6 kcal/mol)

reaction: reaction enthalpy (kcal/mol)
COC(O)C=CCF + water, O = COC(O)CC(O)CF: -14.3
COC(O)C=CCF + methane, C = CC=CCF + COCO: 6.0
COC(O)C=CCF + chlorine, ClCl = OC(C=CCF)OCCl + hydrogen chloride, Cl: -31.7
COC(O)C=CCF + hydrogen bromide, Br = COC(O)CC(Br)CF: -19.2
COC(O)C=CCF + hydrogen chloride, Cl = COC(O)C(Cl)CCF: -18.1
COC(O)C=CCF + bromine, BrBr = COC(O)C(Br)C(Br)CF: -28.4
COC(O)C=CCF = COC(=O)C=CCF + hydrogen, [H][H]: -0.7
COC(O)C=CCF + water, O = COC(O)C(O)CCF: -15.6